Reaction enthalpies from bond strengths, computed (isolated molecules, 298.15 K, bond dissociation enthalpies in kcal/mol, machine-learned potential, ±0.6 kcal/mol):

O=[N+]([O-])c1ccnc(C(F)(F)F)c1 + N -> N[N+](=O)[O-] + FC(F)(F)c1ccccn1: ΔH 11.5 kcal/mol
  broken: N-C in O=[N+]([O-])c1ccnc(C(F)(F)F)c1 68.5, N-H in N 107.2
  formed: N-N in N[N+](=O)[O-] 51.5, C-H in FC(F)(F)c1ccccn1 112.7